**Heats of reaction, computed (isolated molecules, 298.15 K, ±3 kJ/mol)**

| reaction | type | ΔH (kJ/mol) | Gibbs energy of reaction (kJ/mol) |
| --- | --- | --- | --- |
| NCc1cc(C(F)(F)F)ccn1 + chlorine, ClCl ⇌ NCc1cc(C(F)(F)F)c(Cl)cn1 + hydrogen chloride, Cl | chlorination of the aromatic ring | -107 | -104 |
| NCc1cc(C(F)(F)F)ccn1 + nitric acid, O[N+](=O)[O-] ⇌ NCc1cc(C(F)(F)F)cc([N+](=O)[O-])n1 + water, O | nitration of the aromatic ring with nitric acid | -115 | -109 |
| NCc1cc(C(F)(F)F)ccn1 + nitric acid, O[N+](=O)[O-] ⇌ NCc1nccc(C(F)(F)F)c1[N+](=O)[O-] + water, O | nitration of the aromatic ring with nitric acid | -85 | -77 |
| NCc1cc(C2CC2)ccn1 + hydrogen, [H][H] ⇌ CCCc1ccnc(CN)c1 | opening of the three-membered ring with hydrogen | -149 | -116 |
| NCc1cc(C2CC2)ccn1 + chlorine, ClCl ⇌ NCc1cc(C2(Cl)CC2)ccn1 + hydrogen chloride, Cl | chlorination of a saturated carbon | -113 | -110 |
| NCc1cc(C2CC2)ccn1 + chlorine, ClCl ⇌ NCc1cc(C2CC2)cc(Cl)n1 + hydrogen chloride, Cl | chlorination of the aromatic ring | -130 | -129 |
| NCc1cc(C2CC2)ccn1 + nitric acid, O[N+](=O)[O-] ⇌ NCc1cc(C2CC2)c([N+](=O)[O-])cn1 + water, O | nitration of the aromatic ring with nitric acid | -109 | -103 |
| NCc1cc(Cl)ccn1 + chlorine, ClCl ⇌ NCc1cc(Cl)c(Cl)cn1 + hydrogen chloride, Cl | chlorination of the aromatic ring | -112 | -109 |
| NCc1cc(Cl)ccn1 + nitric acid, O[N+](=O)[O-] ⇌ NCc1cc(Cl)c([N+](=O)[O-])cn1 + water, O | nitration of the aromatic ring with nitric acid | -93 | -87 |
| NCc1cc(Cl)ccn1 + chlorine, ClCl ⇌ NCc1cc(Cl)cc(Cl)n1 + hydrogen chloride, Cl | chlorination of the aromatic ring | -127 | -125 |
| NCc1cc(F)ccn1 + chlorine, ClCl ⇌ NCc1nccc(F)c1Cl + hydrogen chloride, Cl | chlorination of the aromatic ring | -108 | -106 |
| NCc1cc(F)ccn1 + chlorine, ClCl ⇌ NCc1cc(F)c(Cl)cn1 + hydrogen chloride, Cl | chlorination of the aromatic ring | -109 | -106 |
| NCc1cc(F)ccn1 + chlorine, ClCl ⇌ NC(Cl)c1cc(F)ccn1 + hydrogen chloride, Cl | chlorination of a saturated carbon | -143 | -139 |
| NCc1cc(N)ccn1 + chlorine, ClCl ⇌ NCc1nccc(N)c1Cl + hydrogen chloride, Cl | chlorination of the aromatic ring | -125 | -123 |
| NCc1cc(N)ccn1 + chlorine, ClCl ⇌ Nc1ccnc(C(N)Cl)c1 + hydrogen chloride, Cl | chlorination of a saturated carbon | -146 | -143 |
| NCc1cc(N)ccn1 + chlorine, ClCl ⇌ NCc1cc(N)c(Cl)cn1 + hydrogen chloride, Cl | chlorination of the aromatic ring | -125 | -122 |
| NCc1cc(S)ccn1 + nitric acid, O[N+](=O)[O-] ⇌ NCc1nccc(S)c1[N+](=O)[O-] + water, O | nitration of the aromatic ring with nitric acid | -104 | -95 |
| NCc1cc(S)ccn1 + chlorine, ClCl ⇌ NC(Cl)c1cc(S)ccn1 + hydrogen chloride, Cl | chlorination of a saturated carbon | -144 | -140 |
| NCc1cc(S)ccn1 + chlorine, ClCl ⇌ NCc1cc(S)cc(Cl)n1 + hydrogen chloride, Cl | chlorination of the aromatic ring | -129 | -127 |